# Tautomeric equilibria, computed (isolated molecules, 298.15 K, from a machine-learned potential, ±0.6 kcal/mol)

tautomer A,tautomer B,ΔH (A to B) (kcal/mol),ΔG (A to B) (kcal/mol)
C#CCN=C(O)NCC(C)(C)C,C#CCNC(=O)NCC(C)(C)C,-15.1,-15.3
C#CCNC(O)=NCC(C)(C)C,C#CCNC(=O)NCC(C)(C)C,-15.9,-16.4
[O-][N+](O)=CC(Br)c1cccs1,O=[N+]([O-])CC(Br)c1cccs1,-11.8,-11.5
C=C(O)NC(=N)C(O)OCS(C)(=O)=O,CC(=O)NC(N)C(=O)OCS(C)(=O)=O,-31.5,-32.6
CC(=O)NC(=N)C(O)OCS(C)(=O)=O,CC(=O)NC(N)C(=O)OCS(C)(=O)=O,-7.7,-8.2
CC(O)=NC(N)C(=O)OCS(C)(=O)=O,CC(=O)NC(N)C(=O)OCS(C)(=O)=O,-12.2,-12.5
C=C(O)NC(N)=C(O)OCS(C)(=O)=O,CC(=O)NC(N)C(=O)OCS(C)(=O)=O,-46.6,-48.1
C=C(O)Nc1cocc1C(=O)O,CC(=O)Nc1cocc1C(=O)O,-26.6,-27.0
CC(O)=Nc1cocc1C(=O)O,CC(=O)Nc1cocc1C(=O)O,-15.5,-15.9
O=CCN=C(O)c1cccc(C=O)c1,O=CCNC(=O)c1cccc(C=O)c1,-13.9,-14.6
O=Cc1cccc(C(O)=NC=CO)c1,O=CCNC(=O)c1cccc(C=O)c1,-15.4,-15.8
O=Cc1cccc(C(=O)NC=CO)c1,O=CCNC(=O)c1cccc(C=O)c1,-6.5,-6.4
C#Cc1cnc(C(=C)O)nc1,C#Cc1cnc(C(C)=O)nc1,-3.4,-4.4
NC(O)=C1C=C(O)N(N)CC1,NC(=O)C1CCN(N)C(=O)C1,-39.7,-39.9
NC(=O)C1C=C(O)N(N)CC1,NC(=O)C1CCN(N)C(=O)C1,-19.0,-19.5
NC(O)=C1CCN(N)C(=O)C1,NC(=O)C1CCN(N)C(=O)C1,-23.1,-22.7
N=C(O)C1CCN(N)C(=O)C1,NC(=O)C1CCN(N)C(=O)C1,-11.3,-11.5
NC(=O)C(O)(Cc1cn[nH]c1Br)SC1(S)OCCS1,NC(=O)C(O)(Cc1c[nH]nc1Br)SC1(S)OCCS1,-1.3,-1.4
N=C(O)C(O)(Cc1cn[nH]c1Br)SC1(S)OCCS1,NC(=O)C(O)(Cc1c[nH]nc1Br)SC1(S)OCCS1,-16.9,-17.0
N=C(O)C(O)(Cc1c[nH]nc1Br)SC1(S)OCCS1,NC(=O)C(O)(Cc1c[nH]nc1Br)SC1(S)OCCS1,-11.5,-12.0